# Bond dissociation enthalpies, calculated (gas phase, 298.15 K, ±2 kJ/mol)

## C#Cc1csc(CC)n1

bond  radicals formed                             bond dissociation enthalpy (kJ/mol)
C-C   [C]#C + CCc1n[c]cs1                         586.5
C-C   C#Cc1cs[c]n1 + [CH2]C (ethyl radical)       435.1
C-C   C#Cc1csc([CH2])n1 + [CH3] (methyl radical)  324.0
C-H   [C]#Cc1csc(CC)n1 + [H] (hydrogen atom)      544.6
C-H   C#Cc1[c]sc(CC)n1 + [H] (hydrogen atom)      498.5
C-H   C#Cc1csc([CH]C)n1 + [H] (hydrogen atom)     359.1
C-H   C#Cc1csc(C[CH2])n1 + [H] (hydrogen atom)    425.7

## C#Cc1csc(CO)n1

bond  radicals formed                              bond dissociation enthalpy (kJ/mol)
C-C   [C]#C + OCc1n[c]cs1                          588.5
C-C   C#Cc1cs[c]n1 + [CH2]O                        421.1
C-O   C#Cc1csc([CH2])n1 + [OH] (hydroxyl radical)  338.8
C-H   [C]#Cc1csc(CO)n1 + [H] (hydrogen atom)       547.6
C-H   C#Cc1[c]sc(CO)n1 + [H] (hydrogen atom)       499.7
C-H   C#Cc1csc([CH]O)n1 + [H] (hydrogen atom)      331.0
O-H   C#Cc1csc(C[O])n1 + [H] (hydrogen atom)       443.0

## C#Cc1csc(Cc2ccccc2)n1

bond  radicals formed                                  bond dissociation enthalpy (kJ/mol)
C-C   [C]#C + [c]1csc(Cc2ccccc2)n1                     586.0
C-C   C#Cc1cs[c]n1 + [CH2]c1ccccc1 (benzyl radical)    386.2
C-C   C#Cc1csc([CH2])n1 + [c]1ccccc1 (phenyl radical)  377.8
C-H   [C]#Cc1csc(Cc2ccccc2)n1 + [H] (hydrogen atom)    543.8
C-H   C#Cc1[c]sc(Cc2ccccc2)n1 + [H] (hydrogen atom)    497.9
C-H   C#Cc1csc([CH]c2ccccc2)n1 + [H] (hydrogen atom)   333.9
C-H   C#Cc1csc(Cc2[c]cccc2)n1 + [H] (hydrogen atom)    471.3
C-H   C#Cc1csc(Cc2c[c]ccc2)n1 + [H] (hydrogen atom)    471.4
C-H   C#Cc1csc(Cc2cc[c]cc2)n1 + [H] (hydrogen atom)    472.6

## C#Cc1csc(N)n1

bond  radicals formed                         bond dissociation enthalpy (kJ/mol)
C-C   [C]#C + Nc1n[c]cs1                      587.0
C-N   C#Cc1cs[c]n1 + [NH2] (amino radical)    444.1
C-H   [C]#Cc1csc(N)n1 + [H] (hydrogen atom)   537.4
C-H   C#Cc1[c]sc(N)n1 + [H] (hydrogen atom)   499.6
N-H   C#Cc1csc([NH])n1 + [H] (hydrogen atom)  369.9

## C#Cc1csc(NC(C)=O)n1

bond  radicals formed                                bond dissociation enthalpy (kJ/mol)
C-C   [C]#C + CC(=O)Nc1n[c]cs1                       588.6
C-N   C#Cc1cs[c]n1 + CC([NH])=O                      473.7
C-N   C#Cc1csc([NH])n1 + C[C]=O (acetyl radical)     342.9
C-C   C#Cc1csc(N[C]=O)n1 + [CH3] (methyl radical)    381.0
C-H   [C]#Cc1csc(NC(C)=O)n1 + [H] (hydrogen atom)    541.7
C-H   C#Cc1[c]sc(NC(C)=O)n1 + [H] (hydrogen atom)    498.6
N-H   C#Cc1csc([N]C(C)=O)n1 + [H] (hydrogen atom)    401.9
C-H   C#Cc1csc(NC([CH2])=O)n1 + [H] (hydrogen atom)  409.2

## C#Cc1csc(O)n1

bond  radicals formed                         bond dissociation enthalpy (kJ/mol)
C-C   [C]#C + Oc1n[c]cs1                      588.3
C-O   C#Cc1cs[c]n1 + [OH] (hydroxyl radical)  474.9
C-H   [C]#Cc1csc(O)n1 + [H] (hydrogen atom)   542.2
C-H   C#Cc1[c]sc(O)n1 + [H] (hydrogen atom)   500.1
O-H   C#Cc1csc([O])n1 + [H] (hydrogen atom)   338.3

## C#Cc1csc(OC(C)=O)n1

bond  radicals formed                                bond dissociation enthalpy (kJ/mol)
C-C   [C]#C + CC(=O)Oc1n[c]cs1                       587.3
C-O   C#Cc1cs[c]n1 + CC([O])=O                       407.5
C-O   C#Cc1csc([O])n1 + C[C]=O (acetyl radical)      271.1
C-C   C#Cc1csc(O[C]=O)n1 + [CH3] (methyl radical)    395.6
C-H   [C]#Cc1csc(OC(C)=O)n1 + [H] (hydrogen atom)    546.7
C-H   C#Cc1[c]sc(OC(C)=O)n1 + [H] (hydrogen atom)    498.4
C-H   C#Cc1csc(OC([CH2])=O)n1 + [H] (hydrogen atom)  413.1

## C#Cc1csc(S(C)(=O)=O)n1

bond  radicals formed                                   bond dissociation enthalpy (kJ/mol)
C-C   [C]#C + CS(=O)(=O)c1n[c]cs1                       587.6
C-S   C#Cc1cs[c]n1 + C[S](=O)=O                         324.4
C-S   C#Cc1csc([S](=O)=O)n1 + [CH3] (methyl radical)    310.4
C-H   [C]#Cc1csc(S(C)(=O)=O)n1 + [H] (hydrogen atom)    552.2
C-H   C#Cc1[c]sc(S(C)(=O)=O)n1 + [H] (hydrogen atom)    499.5
C-H   C#Cc1csc(S([CH2])(=O)=O)n1 + [H] (hydrogen atom)  438.7